Calculated bonds broken and formed (isolated molecules, 298.15 K, bond dissociation enthalpies in kJ/mol, from a machine-learned potential, ±3 kJ/mol)

CC(=O)c1ccc2nc(C)[nH]c2c1 + CCl -> C + CC(=O)c1cc2[nH]c(C)nc2cc1Cl
Broken: H-C in CC(=O)c1ccc2nc(C)[nH]c2c1 469.3, C-Cl in CCl 349.7
Formed: H-C in C 438.0, C-Cl in CC(=O)c1cc2[nH]c(C)nc2cc1Cl 381.6
ΔH = 819.0 - 819.6 = -0.6 kJ/mol